Computed acidities (gas phase, 298.15 K, machine-learned potential, ±0.5 kcal/mol)

N#CC1COCSC1:

ion formed: atom; deprotonation enthalpy (kcal/mol)
N#C[C-]1COCSC1: C; 358.0

N#CCC(=O)NCC(N)=O:

N#C[CH-]C(=O)NCC(N)=O: C; 334.1
N#CCC(=O)[N-]CC(N)=O: N; 335.8
N#CCC(=O)NCC([NH-])=O: N; 343.5
N#CCC(=O)N[CH-]C(N)=O: C; 354.8

CNc1cc(CCO)ncc1OCC(F)(OC)C(=O)OC:

C[N-]c1cc(CCO)ncc1OCC(F)(OC)C(=O)OC: N; 349.3
CNc1cc(CC[O-])ncc1OCC(F)(OC)C(=O)OC: O; 366.2